Geometry, computed (gas phase, Å, at the energy minimum):

22
C7H11F2NO
H 2.0285 -0.6628 1.5094
H -0.8105 -2.6489 0.6517
H 2.1662 -0.1270 -2.5910
C 0.1877 -2.2576 0.8106
C 1.3946 -0.1078 0.8146
H 0.6001 -0.6770 -1.7785
H -1.0602 1.7656 1.2906
C -2.2338 1.7704 -0.4765
H -3.1731 1.3494 -0.1334
F -2.0766 1.4475 -1.7871
C 1.5990 -0.2716 -1.6840
O -2.1022 -0.8211 0.3450
C -1.0314 1.3066 0.3014
N 0.1317 -0.8098 0.7296
F -2.3085 3.1292 -0.4118
H 0.8618 -2.6490 0.0483
C 2.1129 0.0447 -0.4985
C -1.0524 -0.2051 0.4511
H 1.2478 0.8723 1.2696
H 3.1145 0.4543 -0.4343
H 0.5481 -2.5652 1.7922
H -0.1442 1.6629 -0.2188

Structure: C=CCN(C)C(=O)CC(F)F